**Reaction enthalpies from bond strengths, calculated (isolated molecules, 298.15 K, bond dissociation enthalpies in kcal/mol, ±0.5 kcal/mol)**

CCc1nccs1 + chloromethane (CCl) -> Cc1nccs1 + chloroethane (CCCl): ΔH -2.1 kcal/mol
  broken: C-C in CCc1nccs1 103.5, C-Cl in chloromethane (CCl) 83.6
  formed: C-C in Cc1nccs1 104.5, C-Cl in chloroethane (CCCl) 84.7

CN(C)c1nc(O)cs1 + hydrogen chloride (Cl) -> Oc1csc(Cl)n1 + dimethylamine (CNC): ΔH 16.2 kcal/mol
  broken: C-N in CN(C)c1nc(O)cs1 100.9, Cl-H in hydrogen chloride (Cl) 103.0
  formed: C-Cl in Oc1csc(Cl)n1 93.9, N-H in dimethylamine (CNC) 93.8

COC(=O)c1nccs1 + chloromethane (CCl) -> COC(=O)c1nc(C)cs1 + hydrogen chloride (Cl): ΔH -12.0 kcal/mol
  broken: C-H in COC(=O)c1nccs1 114.6, C-Cl in chloromethane (CCl) 83.6
  formed: C-C in COC(=O)c1nc(C)cs1 107.2, H-Cl in hydrogen chloride (Cl) 103.0

COc1csc(CN)n1 + methane (C) -> Cc1csc(CN)n1 + methanol (CO): ΔH -2.6 kcal/mol
  broken: C-O in COc1csc(CN)n1 104.0, C-H in methane (C) 104.7
  formed: C-C in Cc1csc(CN)n1 106.6, O-H in methanol (CO) 104.7